## Computed electron affinities of radicals (isolated molecules, 298.15 K, machine-learned potential, ±2 kJ/mol)

| radical | anion | electron affinity (kJ/mol) |
| --- | --- | --- |
| CSC1CC[C](C#N)O1 | CSC1CC[C-](C#N)O1 | 117 |
| COC1=CC(C[O])C1 | COC1=CC(C[O-])C1 | 180 |
| C=C[C](CN(C)C)C(=O)NCBr | C=C[C-](CN(C)C)C(=O)NCBr | 203 |
| O=C[C]1COC(ON=O)C1 | O=C[C-]1COC(ON=O)C1 | 209 |
| CC(C)N1CCOC([S])C1 | CC(C)N1CCOC([S-])C1 | 216 |
| O=C([CH]Cl)c1cccc(O)c1 | O=C([CH-]Cl)c1cccc(O)c1 | 228 |
| COC(=O)[CH]C#CC(F)F | COC(=O)[CH-]C#CC(F)F | 247 |
| [O]c1cccc(C(=O)CCl)c1 | O=C(CCl)c1cccc([O-])c1 | 273 |
| BrC1=CC(Cc2ccccc2)=N[N]1 | Brc1cc(Cc2ccccc2)n[n-]1 | 317 |
| [C]#Cc1coc(C(=O)O)n1 | [C-]#Cc1coc(C(=O)O)n1 | 365 |
| C#Cc1coc(C([O])=O)n1 | C#Cc1coc(C(=O)[O-])n1 | 393 |